## Effects of one substituent (computed, gas phase, 298.15 K, ±0.02 eV)

### Bond dissociation enthalpy

substituent	molecule	product	bond dissociation enthalpy (eV)
methoxycarbonyl	COC(=O)CC(N)(C#N)CCl	[CH2]C(=O)OC + N#C[C](N)CCl	2.952
ethyl	CCCC(N)(C#N)CCl	[CH2]CC + N#C[C](N)CCl	3.192
propynyl	CC#CCC(N)(C#N)CCl	[CH2]C#CC + N#C[C](N)CCl	2.686
cyclopropyl	N#CC(N)(CCl)CC1CC1	N#C[C](N)CCl + [CH2]C1CC1	3.105
4-methylphenyl	Cc1ccc(CC(N)(C#N)CCl)cc1	[CH2]c1ccc(C)cc1 + N#C[C](N)CCl	2.710

substituent	molecule	product	bond dissociation enthalpy (eV)
carbamoyl	NC(=O)CNC[N+](=O)[O-]	NC(=O)CN[CH][N+](=O)[O-] + [H]	3.692
fluoro	O=[N+]([O-])CNCF	O=[N+]([O-])[CH]NCF + [H]	3.749
carboxy	O=C(O)CNC[N+](=O)[O-]	O=C(O)CN[CH][N+](=O)[O-] + [H]	3.742
H	CNC[N+](=O)[O-]	CN[CH][N+](=O)[O-] + [H]	3.639
methoxycarbonyl	COC(=O)CNC[N+](=O)[O-]	COC(=O)CN[CH][N+](=O)[O-] + [H]	3.736

### Deprotonation enthalpy

substituent	molecule	product	deprotonation enthalpy (eV)
methylthio	CSCC(=O)OC(=O)CP(C)C	CS[CH-]C(=O)OC(=O)CP(C)C	15.086
cyano	CP(C)CC(=O)OC(=O)CC#N	CP(C)CC(=O)OC(=O)[CH-]C#N	14.138
silyl	CP(C)CC(=O)OC(=O)C[SiH3]	CP(C)CC(=O)OC(=O)[CH-][SiH3]	14.758
cyclobutyl	CP(C)CC(=O)OC(=O)CC1CCC1	CP(C)CC(=O)OC(=O)[CH-]C1CCC1	15.191
H	CC(=O)OC(=O)CP(C)C	[CH2-]C(=O)OC(=O)CP(C)C	15.325